**Bond dissociation enthalpy by substituent, computed (isolated molecules, 298.15 K, ±0.5 kcal/mol)**

{"substituent": "isopropyl", "molecule": "COCNC(=O)NCC(C)C", "product": "[CH2]OC + CC(C)CNC([NH])=O", "bond_dissociation_enthalpy_kcal_per_mol": 91.2}
{"substituent": "hydroxymethyl", "molecule": "COCNC(=O)NCCO", "product": "[CH2]OC + [NH]C(=O)NCCO", "bond_dissociation_enthalpy_kcal_per_mol": 91.4}
{"substituent": "acetyl", "molecule": "COCNC(=O)NCC(C)=O", "product": "[CH2]OC + CC(=O)CNC([NH])=O", "bond_dissociation_enthalpy_kcal_per_mol": 91.4}
{"substituent": "aminomethyl", "molecule": "COCNC(=O)NCCN", "product": "[CH2]OC + [NH]C(=O)NCCN", "bond_dissociation_enthalpy_kcal_per_mol": 91.6}
{"substituent": "phenyl", "molecule": "COCNC(=O)NCc1ccccc1", "product": "[CH2]OC + [NH]C(=O)NCc1ccccc1", "bond_dissociation_enthalpy_kcal_per_mol": 91.6}
{"substituent": "cyclopropyl", "molecule": "COCNC(=O)NCC1CC1", "product": "[CH2]OC + [NH]C(=O)NCC1CC1", "bond_dissociation_enthalpy_kcal_per_mol": 91.6}
{"substituent": "H", "molecule": "CNC(=O)NCOC", "product": "CNC([NH])=O + [CH2]OC", "bond_dissociation_enthalpy_kcal_per_mol": 91.7}
{"substituent": "methyl", "molecule": "CCNC(=O)NCOC", "product": "CCNC([NH])=O + [CH2]OC", "bond_dissociation_enthalpy_kcal_per_mol": 91.8}
{"substituent": "vinyl", "molecule": "C=CCNC(=O)NCOC", "product": "C=CCNC([NH])=O + [CH2]OC", "bond_dissociation_enthalpy_kcal_per_mol": 91.8}
{"substituent": "tert-butyl", "molecule": "COCNC(=O)NCC(C)(C)C", "product": "[CH2]OC + CC(C)(C)CNC([NH])=O", "bond_dissociation_enthalpy_kcal_per_mol": 91.8}
{"substituent": "benzyl", "molecule": "COCNC(=O)NCCc1ccccc1", "product": "[CH2]OC + [NH]C(=O)NCCc1ccccc1", "bond_dissociation_enthalpy_kcal_per_mol": 91.9}
{"substituent": "ethyl", "molecule": "CCCNC(=O)NCOC", "product": "CCCNC([NH])=O + [CH2]OC", "bond_dissociation_enthalpy_kcal_per_mol": 91.9}
{"substituent": "carbamoyl", "molecule": "COCNC(=O)NCC(N)=O", "product": "[CH2]OC + [NH]C(=O)NCC(N)=O", "bond_dissociation_enthalpy_kcal_per_mol": 92.0}
{"substituent": "methoxycarbonyl", "molecule": "COCNC(=O)NCC(=O)OC", "product": "[CH2]OC + COC(=O)CNC([NH])=O", "bond_dissociation_enthalpy_kcal_per_mol": 92.2}
{"substituent": "amino", "molecule": "COCNC(=O)NCN", "product": "[CH2]OC + [NH]C(=O)NCN", "bond_dissociation_enthalpy_kcal_per_mol": 92.3}
{"substituent": "ethynyl", "molecule": "C#CCNC(=O)NCOC", "product": "C#CCNC([NH])=O + [CH2]OC", "bond_dissociation_enthalpy_kcal_per_mol": 92.4}
{"substituent": "formyl", "molecule": "COCNC(=O)NCC=O", "product": "[CH2]OC + [NH]C(=O)NCC=O", "bond_dissociation_enthalpy_kcal_per_mol": 92.4}
{"substituent": "methoxy", "molecule": "COCNC(=O)NCOC", "product": "[CH2]OC + COCNC([NH])=O", "bond_dissociation_enthalpy_kcal_per_mol": 92.5}
{"substituent": "methylthio", "molecule": "COCNC(=O)NCSC", "product": "[CH2]OC + CSCNC([NH])=O", "bond_dissociation_enthalpy_kcal_per_mol": 92.5}
{"substituent": "hydroxy", "molecule": "COCNC(=O)NCO", "product": "[CH2]OC + [NH]C(=O)NCO", "bond_dissociation_enthalpy_kcal_per_mol": 92.9}
{"substituent": "carboxy", "molecule": "COCNC(=O)NCC(=O)O", "product": "[CH2]OC + [NH]C(=O)NCC(=O)O", "bond_dissociation_enthalpy_kcal_per_mol": 93.1}
{"substituent": "chloro", "molecule": "COCNC(=O)NCCl", "product": "[CH2]OC + [NH]C(=O)NCCl", "bond_dissociation_enthalpy_kcal_per_mol": 93.2}
{"substituent": "bromo", "molecule": "COCNC(=O)NCBr", "product": "[CH2]OC + [NH]C(=O)NCBr", "bond_dissociation_enthalpy_kcal_per_mol": 93.2}
{"substituent": "acetoxy", "molecule": "COCNC(=O)NCOC(C)=O", "product": "[CH2]OC + CC(=O)OCNC([NH])=O", "bond_dissociation_enthalpy_kcal_per_mol": 93.2}
{"substituent": "mercapto", "molecule": "COCNC(=O)NCS", "product": "[CH2]OC + [NH]C(=O)NCS", "bond_dissociation_enthalpy_kcal_per_mol": 93.2}
{"substituent": "acetamido", "molecule": "COCNC(=O)NCNC(C)=O", "product": "[CH2]OC + CC(=O)NCNC([NH])=O", "bond_dissociation_enthalpy_kcal_per_mol": 93.2}
{"substituent": "dimethylamino", "molecule": "COCNC(=O)NCN(C)C", "product": "[CH2]OC + CN(C)CNC([NH])=O", "bond_dissociation_enthalpy_kcal_per_mol": 93.2}
{"substituent": "trifluoromethyl", "molecule": "COCNC(=O)NCC(F)(F)F", "product": "[CH2]OC + [NH]C(=O)NCC(F)(F)F", "bond_dissociation_enthalpy_kcal_per_mol": 93.5}
{"substituent": "fluoro", "molecule": "COCNC(=O)NCF", "product": "[CH2]OC + [NH]C(=O)NCF", "bond_dissociation_enthalpy_kcal_per_mol": 93.6}
{"substituent": "cyano", "molecule": "COCNC(=O)NCC#N", "product": "[CH2]OC + N#CCNC([NH])=O", "bond_dissociation_enthalpy_kcal_per_mol": 94.2}
{"substituent": "methylsulfonyl", "molecule": "COCNC(=O)NCS(C)(=O)=O", "product": "[CH2]OC + CS(=O)(=O)CNC([NH])=O", "bond_dissociation_enthalpy_kcal_per_mol": 94.2}
{"substituent": "nitro", "molecule": "COCNC(=O)NC[N+](=O)[O-]", "product": "[CH2]OC + [NH]C(=O)NC[N+](=O)[O-]", "bond_dissociation_enthalpy_kcal_per_mol": 95.4}

{"substituent": "methoxy", "molecule": "COPCC(=O)O", "product": "CO[P]CC(=O)O + [H]", "bond_dissociation_enthalpy_kcal_per_mol": 77.0}
{"substituent": "acetamido", "molecule": "CC(=O)NPCC(=O)O", "product": "CC(=O)N[P]CC(=O)O + [H]", "bond_dissociation_enthalpy_kcal_per_mol": 78.3}
{"substituent": "carbamoyl", "molecule": "NC(=O)PCC(=O)O", "product": "NC(=O)[P]CC(=O)O + [H]", "bond_dissociation_enthalpy_kcal_per_mol": 79.7}
{"substituent": "cyclobutyl", "molecule": "O=C(O)CPC1CCC1", "product": "O=C(O)C[P]C1CCC1 + [H]", "bond_dissociation_enthalpy_kcal_per_mol": 80.8}
{"substituent": "nitro", "molecule": "O=C(O)CP[N+](=O)[O-]", "product": "O=C(O)C[P][N+](=O)[O-] + [H]", "bond_dissociation_enthalpy_kcal_per_mol": 81.6}
{"substituent": "H", "molecule": "O=C(O)CP", "product": "O=C(O)C[PH] + [H]", "bond_dissociation_enthalpy_kcal_per_mol": 82.2}

{"substituent": "H", "molecule": "CSCCCO", "product": "C[S] + [CH2]CCO", "bond_dissociation_enthalpy_kcal_per_mol": 74.4}
{"substituent": "difluoromethyl", "molecule": "OCCCSCC(F)F", "product": "[CH2]CCO + FC(F)C[S]", "bond_dissociation_enthalpy_kcal_per_mol": 75.0}
{"substituent": "carboxymethyl", "molecule": "O=C(O)CCSCCCO", "product": "O=C(O)CC[S] + [CH2]CCO", "bond_dissociation_enthalpy_kcal_per_mol": 75.2}
{"substituent": "cyanomethyl", "molecule": "N#CCCSCCCO", "product": "N#CCC[S] + [CH2]CCO", "bond_dissociation_enthalpy_kcal_per_mol": 75.9}
{"substituent": "formyl", "molecule": "O=CCSCCCO", "product": "O=CC[S] + [CH2]CCO", "bond_dissociation_enthalpy_kcal_per_mol": 76.9}
{"substituent": "methylsulfonyl", "molecule": "CS(=O)(=O)CSCCCO", "product": "CS(=O)(=O)C[S] + [CH2]CCO", "bond_dissociation_enthalpy_kcal_per_mol": 77.6}